Proton affinities, calculated (isolated molecules, 298.15 K, ±0.5 kcal/mol):

C#CC1CCC(=O)C(C(F)(F)F)C1

ion formed: atom | proton affinity (kcal/mol)
C#CC1CCC(=[OH+])C(C(F)(F)F)C1: O | 192.7

O=Cc1cc2ccccc2o1

[OH+]=Cc1cc2ccccc2o1: O | 205.8